Reaction thermochemistry, calculated (isolated molecules, 298.15 K, ±0.8 kcal/mol):

reaction: heat of reaction (kcal/mol) | Gibbs energy of reaction (kcal/mol)
CSc1ccc2nc(Cc3ccccc3)[nH]c2c1 + chlorine (ClCl) -> CSc1ccc2nc(C(Cl)c3ccccc3)[nH]c2c1 + hydrogen chloride (Cl): -26.3 | -25.8
CSc1ccc2nc(Cc3ccccc3)[nH]c2c1 + chlorine (ClCl) -> CSc1cc(Cl)c2nc(Cc3ccccc3)[nH]c2c1 + hydrogen chloride (Cl): -28.2 | -27.6
CSc1ccc2nc(Cl)[nH]c2c1 + chlorine (ClCl) -> ClCSc1ccc2nc(Cl)[nH]c2c1 + hydrogen chloride (Cl): -27.8 | -26.7
CSc1ccc2nc(Cl)[nH]c2c1 + nitric acid (O[N+](=O)[O-]) -> CSc1cc([N+](=O)[O-])c2nc(Cl)[nH]c2c1 + water (O): -25.3 | -23.6
CSc1ccc2nc(F)[nH]c2c1 + chlorine (ClCl) -> CSc1cc2[nH]c(F)nc2cc1Cl + hydrogen chloride (Cl): -27.8 | -27.0
CSc1ccc2nc(F)[nH]c2c1 + chlorine (ClCl) -> CSc1cc(Cl)c2nc(F)[nH]c2c1 + hydrogen chloride (Cl): -27.7 | -27.1
CSc1ccc2nc(N(C)C)[nH]c2c1 + chlorine (ClCl) -> CSc1ccc2nc(N(C)C)[nH]c2c1Cl + hydrogen chloride (Cl): -29.8 | -29.0
CSc1ccc2nc(N(C)C)[nH]c2c1 + nitric acid (O[N+](=O)[O-]) -> CSc1cc([N+](=O)[O-])c2nc(N(C)C)[nH]c2c1 + water (O): -27.1 | -25.9
CSc1ccc2nc(NC(C)=O)[nH]c2c1 + hydrogen peroxide (OO) -> CC(=O)Nc1nc2ccc(S(C)=O)cc2[nH]1 + water (O): -52.5 | -50.7
CSc1ccc2nc(NC(C)=O)[nH]c2c1 + water (O) -> acetic acid (CC(=O)O) + CSc1ccc2nc(N)[nH]c2c1: 5.4 | 3.6
CSc1ccc2nc(O)[nH]c2c1 + chlorine (ClCl) -> CSc1cc2[nH]c(O)nc2cc1Cl + hydrogen chloride (Cl): -28.1 | -27.3
CSc1ccc2nc(O)[nH]c2c1 + chlorine (ClCl) -> CSc1ccc2nc(O)[nH]c2c1Cl + hydrogen chloride (Cl): -29.3 | -28.3
CSc1ccc2nc(S(C)(=O)=O)[nH]c2c1 + hydrogen peroxide (OO) -> CS(=O)c1ccc2nc(S(C)(=O)=O)[nH]c2c1 + water (O): -51.0 | -49.5
CSc1ccc2nc(S(C)(=O)=O)[nH]c2c1 + chlorine (ClCl) -> CS(=O)(=O)c1nc2ccc(SCCl)cc2[nH]1 + hydrogen chloride (Cl): -26.5 | -25.7
CSc1ccc2nc([N+](=O)[O-])[nH]c2c1 + nitric acid (O[N+](=O)[O-]) -> CSc1ccc2nc([N+](=O)[O-])[nH]c2c1[N+](=O)[O-] + water (O): -25.0 | -22.9
CSc1ccc2nc([N+](=O)[O-])[nH]c2c1 + hydrogen peroxide (OO) -> CS(=O)c1ccc2nc([N+](=O)[O-])[nH]c2c1 + water (O): -51.8 | -50.0
CSc1nc2ccc(C(C)(C)C)cc2[nH]1 + nitric acid (O[N+](=O)[O-]) -> CSc1nc2ccc(C(C)(C)C)c([N+](=O)[O-])c2[nH]1 + water (O): -24.3 | -22.4
CSc1nc2ccc(C(C)(C)C)cc2[nH]1 + chlorine (ClCl) -> CSc1nc2ccc(C(C)(C)CCl)cc2[nH]1 + hydrogen chloride (Cl): -28.8 | -28.1
CSc1nc2ccc(C(C)=O)cc2[nH]1 + chlorine (ClCl) -> CC(=O)c1ccc2nc(SCCl)[nH]c2c1 + hydrogen chloride (Cl): -24.9 | -23.9
CSc1nc2ccc(C(C)=O)cc2[nH]1 + chlorine (ClCl) -> CSc1nc2c(Cl)cc(C(C)=O)cc2[nH]1 + hydrogen chloride (Cl): -28.2 | -27.7
CSc1nc2ccc(C(C)C)cc2[nH]1 + chlorine (ClCl) -> CSc1nc2c(Cl)cc(C(C)C)cc2[nH]1 + hydrogen chloride (Cl): -28.9 | -28.4
CSc1nc2ccc(C(C)C)cc2[nH]1 + methane (C) -> propane (CCC) + CSc1nc2ccc(C)cc2[nH]1: 3.9 | 1.3
CSc1nc2ccc(C(F)(F)F)cc2[nH]1 + nitric acid (O[N+](=O)[O-]) -> CSc1nc2c([N+](=O)[O-])cc(C(F)(F)F)cc2[nH]1 + water (O): -24.8 | -23.3
CSc1nc2ccc(C(F)(F)F)cc2[nH]1 + methane (C) -> CSc1nc2ccc(C)cc2[nH]1 + fluoroform (FC(F)F): 6.5 | 3.9